Computed effects of one substituent (isolated molecules, 298.15 K, ±3 kJ/mol)

Bond dissociation enthalpy

substituent: molecule; product; bond dissociation enthalpy (kJ/mol)
- benzyl: COP(=O)(OC)c1ccc(Cc2ccccc2)o1; COP(=O)(OC)c1[c]cc(Cc2ccccc2)o1 + [H]; 504.9
- ethyl: CCc1ccc(P(=O)(OC)OC)o1; CCc1c[c]c(P(=O)(OC)OC)o1 + [H]; 505.0
- methylthio: COP(=O)(OC)c1ccc(SC)o1; COP(=O)(OC)c1[c]cc(SC)o1 + [H]; 505.1
- phenyl: COP(=O)(OC)c1ccc(-c2ccccc2)o1; COP(=O)(OC)c1[c]cc(-c2ccccc2)o1 + [H]; 505.8
- H: 2-dimethoxyphosphorylfuran, COP(=O)(OC)c1ccco1; COP(=O)(OC)c1[c]cco1 + [H]; 506.2
- formyl: COP(=O)(OC)c1ccc(C=O)o1; COP(=O)(OC)c1[c]cc(C=O)o1 + [H]; 507.1
- nitro: COP(=O)(OC)c1ccc([N+](=O)[O-])o1; COP(=O)(OC)c1[c]cc([N+](=O)[O-])o1 + [H]; 508.9
- cyano: COP(=O)(OC)c1ccc(C#N)o1; COP(=O)(OC)c1[c]cc(C#N)o1 + [H]; 509.4

Hydrogenation of the C=N bond with [H][H]

- acetyl: CC(=O)CC(=N)C1CCC1; CC(=O)CC(N)C1CCC1; -92.5
- 4-fluorophenyl: N=C(Cc1ccc(F)cc1)C1CCC1; NC(Cc1ccc(F)cc1)C1CCC1; -89.3
- 2-thienyl: N=C(Cc1cccs1)C1CCC1; NC(Cc1cccs1)C1CCC1; -87.8
- amino: N=C(CN)C1CCC1; NCC(N)C1CCC1; -86.4
- propargyl: C#CCCC(=N)C1CCC1; C#CCCC(N)C1CCC1; -85.6
- H: CC(=N)C1CCC1; CC(N)C1CCC1; -85.2

Hydrogenation of the C=O bond with [H][H]

substituent: molecule; product; reaction enthalpy (kJ/mol)
- nitro: N#CCC(=O)c1cccc([N+](=O)[O-])c1; N#CCC(O)c1cccc([N+](=O)[O-])c1; -71.1
- fluoro: N#CCC(=O)c1cccc(F)c1; N#CCC(O)c1cccc(F)c1; -69.1
- carbamoyl: N#CCC(=O)c1cccc(C(N)=O)c1; N#CCC(O)c1cccc(C(N)=O)c1; -68.6
- chloro: N#CCC(=O)c1cccc(Cl)c1; N#CCC(O)c1cccc(Cl)c1; -68.4
- methylthio: CSc1cccc(C(=O)CC#N)c1; CSc1cccc(C(O)CC#N)c1; -67.0
- acetamido: CC(=O)Nc1cccc(C(=O)CC#N)c1; CC(=O)Nc1cccc(C(O)CC#N)c1; -65.9
- phenyl: N#CCC(=O)c1cccc(-c2ccccc2)c1; N#CCC(O)c1cccc(-c2ccccc2)c1; -65.6
- cyclopropyl: N#CCC(=O)c1cccc(C2CC2)c1; N#CCC(O)c1cccc(C2CC2)c1; -65.4
- vinyl: C=Cc1cccc(C(=O)CC#N)c1; C=Cc1cccc(C(O)CC#N)c1; -65.4
- methyl: Cc1cccc(C(=O)CC#N)c1; Cc1cccc(C(O)CC#N)c1; -65.2
- isopropyl: CC(C)c1cccc(C(=O)CC#N)c1; CC(C)c1cccc(C(O)CC#N)c1; -64.1
- hydroxymethyl: N#CCC(=O)c1cccc(CO)c1; N#CCC(O)c1cccc(CO)c1; -60.9